Vibrations, computed (gas phase, harmonic)

**CC(=O)c1nc(CNc2nnns2)cnc1NNC(C)C, C11H16N8OS**

Vibrational wavenumbers, cm⁻¹: 13, 23, 37, 44, 46, 60, 71, 82, 104, 133, 148, 171, 188, 197, 223, 253, 271, 280, 316, 332, 347, 376, 399, 441, 446, 454, 497, 513, 534, 553, 571, 589, 605, 624, 655, 658, 686, 697, 716, 758, 790, 806, 852, 895, 936, 940, 945, 953, 968, 983, 995, 1028, 1046, 1089, 1096, 1130, 1162, 1185, 1196, 1211, 1221, 1248, 1259, 1261, 1319, 1323, 1360, 1366, 1371, 1376, 1384, 1409, 1412, 1420, 1446, 1470, 1473, 1478, 1490, 1496, 1503, 1518, 1521, 1538, 1560, 1583, 1595, 1632, 1719, 2984, 3003, 3033, 3036, 3039, 3057, 3112, 3120, 3120, 3129, 3130, 3160, 3171, 3492, 3580, 3582
Zero-point energy: 759 kJ/mol
Entropy at 298.15 K (vibrations below 60 cm^-1 counted as 60): 637.5 J/(mol K)
Rotational constants (GHz): 0.635, 0.109, 0.096

**COC[C@H]1C(=O)N[C@H]1c1ccco1, C9H11NO3**

Vibrational wavenumbers, cm⁻¹: 32, 47, 66, 89, 115, 126, 205, 225, 259, 301, 360, 371, 416, 468, 585, 610, 662, 698, 743, 753, 785, 826, 876, 881, 900, 939, 969, 1014, 1014, 1034, 1058, 1108, 1140, 1169, 1174, 1179, 1187, 1195, 1236, 1238, 1259, 1270, 1285, 1339, 1377, 1387, 1432, 1450, 1482, 1500, 1510, 1524, 1546, 1638, 1854, 2990, 2998, 3029, 3054, 3075, 3113, 3143, 3258, 3269, 3293, 3620
Zero-point energy: 507 kJ/mol
Entropy at 298.15 K (vibrations below 60 cm^-1 counted as 60): 463.6 J/(mol K)
Rotational constants (GHz): 1.103, 0.681, 0.491